Isomers, computed (gas phase, 298.15 K, ±0.2 kcal/mol)

C10H14O2

isomer: ΔH relative to the lowest isomer listed (kcal/mol)
- CC(=O)C/C=C(\C1CC1)[C@@H]1CO1: 0.6
- CC(=O)C/C=C(/C1CC1)[C@@H]1CO1: 0.0

C15H17N5OS

- O=C(N[C@@H]1NCC[C@H]1/C=C\n1cncn1)c1ccccc1S: 0.5
- O=C(N[C@@H]1NCC[C@@H]1/C=C\n1cncn1)c1ccccc1S: 2.2
- O=C(N[C@@H]1NCC[C@@H]1/C=C/n1cncn1)c1ccccc1S: 0.0
- O=C(N[C@@H]1NCC[C@H]1/C=C/n1cncn1)c1ccccc1S: 2.7

C4H7N4OPS

- CP(C)O/N=C/c1nnsn1: 0.0
- CP(C)O/N=C\c1nnsn1: 2.3

C6H11FN2O2S

- CC(=O)N[C@@H]1C[C@@](O)(F)SCN1: 0.0
- CC(=O)N[C@@H]1C[C@](O)(F)SCN1: 0.9

C11H14N5O6P

- CO/N=C\C(C(=O)OC)(C(=O)OC)[P@@](C)c1nc(O)n(C#N)n1: 0.0
- CO/N=C/C(C(=O)OC)(C(=O)OC)[P@@](C)c1nc(O)n(C#N)n1: 0.2

C7H8

- C=C/C=C/C#CC: 0.1
- C=C/C=C\C#CC: 0.0